Distorted molecules, calculated positions (Å) and forces (kJ/mol/Å, ±0.9). Atoms in the order of the SMILES, hydrogens last

**O=C(CCF)Cc1ccc(F)cc1**

Energy above the relaxed shape: 100.4 kJ/mol

23
positions, forces
O 0.973 -1.159 2.253 1.2 0.9 -1.3
C 0.991 -1.110 1.041 -2.6 -2.6 1.2
C 2.130 -0.470 0.288 -0.1 4.2 0.4
C 3.122 0.194 1.211 -0.1 -4.3 -1.1
F 4.129 0.767 0.445 1.0 1.3 -0.1
C -0.157 -1.647 0.210 0.6 -1.3 1.6
C -1.014 -0.503 -0.275 2.9 -4.2 1.0
C -1.144 -0.221 -1.632 -28.1 36.9 28.0
C -1.920 0.848 -2.071 -151.3 199.6 46.7
C -2.647 1.754 -1.177 775.4 -1064.3 423.8
F -3.310 2.661 -1.540 -500.1 686.5 -274.0
C -2.447 1.385 0.231 -100.2 146.3 -187.2
C -1.671 0.313 0.649 -9.1 15.2 -46.5
H 1.721 0.259 -0.416 -0.1 -1.9 -0.2
H 2.625 -1.238 -0.312 0.2 -0.4 -0.1
H 3.581 -0.524 1.887 -0.6 0.6 0.5
H 2.652 0.980 1.797 0.1 1.4 0.4
H 0.233 -2.202 -0.644 -0.1 0.3 -0.2
H -0.733 -2.325 0.840 1.1 0.4 -0.3
H -0.639 -0.843 -2.359 -3.7 4.8 -3.2
H -2.031 1.075 -3.121 15.0 -19.1 -22.8
H -2.961 2.023 0.934 2.0 -5.5 34.3
H -1.570 0.107 1.707 -3.8 5.2 -0.7

**N=C(COC(F)(F)F)OCF**

Energy above the relaxed shape: 421.2 kJ/mol

16
positions, forces
N -0.888 1.208 -0.678 -735.0 427.5 -261.0
C -0.023 0.776 -0.026 778.6 -502.9 240.9
C 0.319 -0.636 -0.038 114.1 -286.3 663.4
O -0.652 -1.309 -0.591 -446.3 -343.2 -391.2
C -0.676 -2.730 -0.612 487.0 581.2 -214.1
F -1.704 -3.106 -1.147 -393.9 -140.5 -321.3
F 0.472 -3.181 -1.119 77.3 -10.7 -313.4
F -0.563 -3.167 0.493 -94.5 -285.5 931.5
O 1.199 1.263 0.590 -430.0 507.4 -83.9
C 0.926 2.764 0.672 34.5 31.1 42.8
F 0.027 3.255 1.702 178.0 -169.0 -60.9
H -1.754 0.590 -0.842 241.2 92.5 -12.4
H 1.291 -0.999 -0.377 19.8 88.9 13.2
H 0.160 -0.993 1.204 139.5 111.2 -261.2
H 1.955 3.104 0.804 -50.8 43.3 50.0
H 0.395 3.284 -0.154 80.5 -145.0 -22.4

**O=C1N[C@@H](F)[C@H]1[N+](=O)[O-]**

Energy above the relaxed shape: 284.0 kJ/mol

12
positions, forces
O 0.919 0.419 2.101 232.7 452.2 1294.5
C 0.784 0.143 1.062 -251.6 -500.4 -960.6
N 0.934 -1.116 0.511 -171.1 187.0 -331.4
C 0.321 -0.819 -0.849 553.7 496.2 627.0
F -0.729 -1.381 -1.029 -580.8 -340.0 -188.7
C 0.149 0.816 -0.094 -382.8 -585.7 -65.9
N -1.316 0.986 -0.140 -367.2 51.9 87.9
O -1.943 1.581 -1.072 262.9 -89.4 127.0
O -1.999 0.421 0.773 223.4 78.8 -137.1
H 1.450 -1.889 0.769 116.0 -157.9 76.1
H 1.069 -0.794 -1.553 96.9 -23.3 -226.6
H 0.713 1.414 -0.593 267.9 430.4 -302.2

**C[S@@](=O)c1ccc(CN)[nH]1**

Energy above the relaxed shape: 315.6 kJ/mol

20
positions, forces
C -2.639 -0.579 1.947 399.3 -181.0 75.1
S -2.213 -1.417 0.357 -478.7 373.9 -159.3
O -2.923 -0.360 -0.701 182.2 -274.6 216.4
C -0.633 -0.982 0.336 586.2 93.3 -66.7
C 0.450 -1.760 0.658 254.2 13.8 59.5
C 1.778 -0.919 0.315 -711.2 -444.6 167.5
C 1.258 0.054 -0.333 133.7 769.4 -252.8
C 2.024 1.407 -0.918 -606.6 -138.7 83.4
N 1.107 1.791 -2.080 159.9 135.5 105.2
N -0.059 0.214 -0.231 -631.0 -106.0 -40.3
H -2.322 0.463 1.959 -8.6 -20.4 -29.6
H -3.613 -0.746 2.177 -291.0 -19.3 31.5
H -2.026 -1.205 2.720 -85.9 124.6 -109.0
H 0.447 -2.760 1.140 -7.1 85.1 -45.0
H 2.680 -1.246 0.436 483.9 -154.2 62.8
H 2.944 1.078 -1.163 317.0 -40.0 -76.5
H 1.931 2.191 -0.120 44.0 -72.7 -92.0
H 1.169 1.118 -2.828 21.8 -13.5 -6.4
H 1.463 2.696 -2.437 -43.5 -81.2 3.6
H -0.876 0.702 -0.780 281.6 -49.3 72.4

**CC(C)/C=N/OC(=O)CO**

Energy above the relaxed shape: 382.8 kJ/mol

21
positions, forces
C -0.045 -1.494 2.447 -2.2 -0.6 -3.5
C 0.763 -0.643 1.469 1.9 -4.8 1.5
C 2.238 -1.040 1.485 0.7 -1.7 -3.4
C 0.214 -0.805 0.089 15.2 10.7 41.6
N -0.250 0.205 -0.528 124.6 -138.9 222.1
O -0.705 -0.206 -1.814 169.5 -181.0 308.6
C -1.107 0.883 -2.195 -587.6 -303.4 -1563.8
O -1.645 0.595 -3.632 218.3 184.0 621.4
C -1.276 2.193 -1.904 18.8 410.3 268.5
O -1.860 3.096 -2.801 28.6 -68.5 30.9
H 0.354 -1.387 3.454 0.5 0.4 -0.3
H -1.092 -1.197 2.458 -0.7 -0.2 1.0
H 0.008 -2.549 2.174 0.3 0.5 0.9
H 0.668 0.409 1.737 -1.0 1.6 0.3
H 2.821 -0.422 0.805 1.0 0.3 0.5
H 2.359 -2.082 1.188 0.2 0.3 0.5
H 2.646 -0.928 2.488 -1.3 0.7 -0.6
H 0.217 -1.788 -0.379 -1.0 1.6 -2.5
H -0.261 2.497 -1.646 12.8 70.7 40.8
H -1.843 2.142 -0.973 -4.7 67.9 47.5
H -2.078 2.589 -3.593 6.0 -49.9 -12.3

**O=C(O)N(CO)CCO**

Energy above the relaxed shape: 165.6 kJ/mol

18
positions, forces
O -0.243 -1.626 -1.935 -100.9 -56.1 24.1
C -0.451 -1.392 -0.760 254.5 195.0 135.6
O -1.395 -1.694 0.087 -600.2 -517.7 -516.7
N 0.374 -0.662 0.029 199.3 97.7 -68.9
C 1.505 -0.084 -0.664 2.5 1.0 31.8
O 1.131 0.921 -1.584 -1.5 5.6 -6.7
C -0.064 -0.107 1.307 20.0 11.4 9.8
C -0.861 1.178 1.149 2.0 -2.8 -0.4
O -0.084 2.240 0.642 -1.0 2.2 0.8
H -2.039 -2.341 -0.772 203.8 239.9 387.1
H 2.039 -0.880 -1.177 0.8 1.5 -1.0
H 2.142 0.390 0.076 5.2 1.5 -5.0
H 0.694 0.465 -2.311 -0.1 2.3 -0.8
H -0.656 -0.857 1.824 14.3 14.1 12.1
H 0.829 0.094 1.897 1.7 3.8 -2.2
H -1.217 1.493 2.129 -0.5 1.2 0.7
H -1.736 0.987 0.519 -0.5 1.0 0.2
H 0.182 2.022 -0.260 0.6 -1.2 -0.7

**FC(F)(F)[C@H]1CC[C@H](Cl)CC1**

Energy above the relaxed shape: 140.8 kJ/mol

21
positions, forces
F -0.534 -1.914 2.217 -77.5 -98.6 -64.0
C -0.592 -0.586 2.309 365.6 -20.6 -255.6
F 0.317 -0.330 3.213 136.3 98.8 189.3
F -1.715 -0.226 2.752 -303.4 83.2 77.7
C -0.115 0.112 0.982 -531.2 -37.9 79.0
C 1.188 -0.327 0.540 -11.0 71.1 -201.4
C 1.456 0.427 -0.745 172.7 -1.0 -300.8
C 0.445 0.164 -1.923 -61.8 -350.9 197.9
Cl 0.821 1.024 -3.407 6.0 6.0 15.8
C -1.011 0.432 -1.420 408.9 423.4 214.0
C -1.267 -0.200 -0.071 54.9 11.1 -15.5
H -0.222 1.194 1.180 52.3 -33.4 3.2
H 1.187 -1.375 0.309 21.4 -58.0 28.3
H 1.876 -0.028 1.262 154.0 -5.0 105.2
H 1.516 1.508 -0.694 -24.5 35.4 74.5
H 2.479 0.183 -1.166 -94.0 -4.7 52.1
H 0.473 -1.011 -2.134 18.8 228.0 5.0
H -0.942 1.599 -1.248 -61.4 -178.9 -41.4
H -1.617 0.265 -2.206 -250.5 -78.1 -206.5
H -2.253 0.082 0.307 23.1 9.7 4.0
H -1.304 -1.248 -0.284 1.1 -99.4 39.3

**C=C(C)CSSCP(C)C**

Energy above the relaxed shape: 15.1 kJ/mol

25
positions, forces
C -0.788 -2.261 0.470 -0.3 0.3 -0.8
C -1.857 -1.535 0.132 0.0 1.2 4.3
C -2.471 -1.579 -1.234 2.1 0.2 -1.1
C -2.486 -0.607 1.123 1.9 -0.9 0.1
S -2.267 1.162 0.712 0.1 0.3 0.1
S -0.263 1.422 0.904 -1.2 -0.1 -1.3
C 0.366 1.067 -0.765 1.5 -1.4 -0.3
P 2.204 1.097 -0.926 -2.3 0.4 11.7
C 2.613 2.696 -0.119 0.7 -0.4 -2.9
C 2.689 -0.071 0.406 -89.7 59.8 199.2
H -0.320 -2.930 -0.239 0.3 -0.3 -0.2
H -0.364 -2.206 1.463 -0.2 0.6 -0.2
H -1.919 -2.246 -1.893 -0.2 -0.7 -0.3
H -3.505 -1.924 -1.178 -1.6 -0.2 -0.1
H -2.489 -0.583 -1.678 -0.6 -0.1 0.1
H -2.096 -0.769 2.125 -0.5 0.4 -1.5
H -3.572 -0.728 1.143 -1.1 -0.3 -0.1
H -0.050 1.796 -1.460 -0.6 0.7 -0.3
H 0.032 0.072 -1.060 -0.2 0.8 -0.2
H 2.218 2.780 0.892 -1.1 -1.6 1.5
H 3.697 2.794 -0.085 1.4 0.2 -0.3
H 2.221 3.515 -0.721 -0.6 1.2 -0.9
H 3.776 -0.084 0.471 -1.8 2.3 8.2
H 2.234 0.222 1.473 98.1 -65.1 -223.6
H 2.356 -1.075 0.141 -4.3 2.8 8.9